# Vibrations, computed (isolated molecules, harmonic)

## NC(=O)[C@H]1CCC[C@@H]1/C=N/O, C7H12N2O2

Harmonic vibrations (cm^-1): 41, 72, 97, 139, 158, 218, 260, 299, 355, 369, 385, 427, 428, 500, 595, 620, 634, 707, 735, 792, 880, 914, 933, 938, 964, 972, 996, 1060, 1069, 1099, 1134, 1143, 1170, 1196, 1256, 1270, 1286, 1297, 1313, 1337, 1345, 1350, 1381, 1420, 1444, 1488, 1497, 1512, 1633, 1698, 1761, 3004, 3034, 3050, 3060, 3082, 3099, 3112, 3112, 3134, 3563, 3713, 3843
Zero-point energy: 510.8 kJ/mol
Entropy at 298.15 K (vibrations below 60 cm^-1 counted as 60): 432.1 J/(mol K)
Rotational constants (GHz): 1.434, 0.890, 0.600

## NC(=O)[C@H]1CCC[C@@H]1/C=N\O, C7H12N2O2

Harmonic vibrations (cm^-1): 51, 55, 93, 164, 185, 224, 267, 310, 376, 406, 414, 453, 532, 573, 593, 622, 671, 695, 771, 831, 874, 886, 898, 918, 935, 962, 963, 1018, 1059, 1078, 1110, 1150, 1191, 1210, 1238, 1258, 1286, 1302, 1317, 1337, 1343, 1350, 1360, 1393, 1414, 1495, 1500, 1517, 1638, 1705, 1764, 3037, 3053, 3070, 3073, 3080, 3102, 3109, 3126, 3163, 3570, 3710, 3840
Zero-point energy: 512.6 kJ/mol
Entropy at 298.15 K (vibrations below 60 cm^-1 counted as 60): 426.0 J/(mol K)
Rotational constants (GHz): 1.325, 1.090, 0.679